Isomers (calculated, isolated molecules, 298.15 K):

C9H11NO2S (±0.6 kcal/mol):

| isomer | ΔH relative to the lowest isomer listed (kcal/mol) |
| --- | --- |
| CSCC(=O)Nc1cccc(O)c1 | 0.0 |
| O=C(N[C@@H](S)CO)c1ccccc1 | 4.0 |
| CSc1cccc(NC(=O)CO)c1 | 4.9 |
| CC(=O)NCOc1cccc(S)c1 | 6.7 |
| CS(=O)(=O)/C=C/c1cccc(N)c1 | 25.8 |

C16H20N2O2S (±0.3 kcal/mol):

| isomer | ΔH relative to the lowest isomer listed (kcal/mol) |
| --- | --- |
| CC(C)(C/C=N\O)c1cncc2cccc(SCCO)c12 | 0.0 |
| CC(C)(C/C=N/O)c1cncc2cccc(SCCO)c12 | 2.4 |

C6H7NO4 (±0.2 kcal/mol):

| isomer | ΔH relative to the lowest isomer listed (kcal/mol) |
| --- | --- |
| O=C[C@@H]1C(=O)NC(=O)[C@H]1CO | 0.0 |
| O=C[C@@H]1C(=O)NC(=O)[C@@H]1CO | 1.5 |

C9H11BFN5O6S (±0.3 kcal/mol):

| isomer | ΔH relative to the lowest isomer listed (kcal/mol) |
| --- | --- |
| NS(=O)(=O)[C@@H](Oc1cccc(F)c1)[C@H](O)OB(O)n1ncnn1 | 0.0 |
| NS(=O)(=O)[C@@H](Oc1cccc(F)c1)[C@@H](O)OB(O)n1ncnn1 | 1.0 |